## Calculated reaction enthalpies from bond strengths (isolated molecules, 298.15 K, bond dissociation enthalpies in kJ/mol, machine-learned potential, ±2 kJ/mol)

CS(=O)(=O)NCC1CC1 + Cl (hydrogen chloride) → CS(=O)(=O)NCCl + C1CC1 (cyclopropane): ΔH 35.0 kJ/mol
  broken: C-C in CS(=O)(=O)NCC1CC1 397.3, Cl-H in Cl (hydrogen chloride) 431.1
  formed: C-Cl in CS(=O)(=O)NCCl 338.7, C-H in C1CC1 (cyclopropane) 454.7

O=C(C=CCCc1ccccc1)CF + F (hydrogen fluoride) → FCF + O=CC=CCCc1ccccc1: ΔH 36.9 kJ/mol
  broken: C-C in O=C(C=CCCc1ccccc1)CF 345.3, F-H in F (hydrogen fluoride) 570.3
  formed: C-F in FCF 500.5, C-H in O=CC=CCCc1ccccc1 378.2